Proton affinities of COCC=CN, calculated (gas phase, 298.15 K, from a machine-learned potential, ±1.8 kJ/mol)

ion formed	atom	proton affinity (kJ/mol)
COCC=C[NH3+]	N	921